A molecule relaxed and distorted: calculated positions (Å); atoms in the order of the SMILES, hydrogens last

# C#C/C(C)=N/O

0.77 eV higher:
11
positions
C -1.31 -2.13 -1.05
C -0.83 -1.04 -0.60
C -0.13 0.05 -0.20
C 1.02 -0.11 0.87
N -0.64 1.24 -0.60
O 0.22 2.28 0.08
H -1.83 -2.98 -1.42
H 1.88 0.37 0.46
H 1.23 -1.17 1.04
H 0.74 0.45 1.77
H -0.29 3.05 -0.32

Relaxed:
11
positions
C -1.36 -2.09 -1.02
C -0.83 -1.07 -0.64
C -0.15 0.08 -0.13
C 1.00 -0.09 0.82
N -0.59 1.22 -0.53
O 0.16 2.25 0.04
H -1.84 -2.97 -1.38
H 1.89 0.36 0.40
H 1.18 -1.14 1.02
H 0.79 0.43 1.75
H -0.26 3.03 -0.33